Distorted molecules, calculated positions (Å) and forces (eV/Å, ±0.009). Atoms in the order of the SMILES, hydrogens last

## C=C[C@H]1NC(=O)[C@@H]1[SiH3]

Energy above the relaxed shape: 0.44 eV

atom x y z Fx Fy Fz
C1 2.62 -0.69 -0.75 1.05 0.49 0.98
C2 1.32 -0.64 -0.97 0.20 -0.45 -1.77
C3 0.37 0.32 -0.41 1.27 0.33 3.29
N4 -0.53 0.99 -1.25 -0.24 1.89 -2.69
C5 -1.68 0.49 -0.77 1.42 -0.87 0.67
O6 -2.80 0.69 -1.06 -2.21 0.19 -0.32
C7 -0.87 -0.38 0.24 -0.68 1.27 0.24
Si8 -1.23 0.06 2.00 -0.80 0.54 1.52
H9 3.26 -1.38 -1.27 -0.07 -0.08 0.08
H10 3.10 -0.05 0.01 -0.25 -0.27 -0.49
H11 0.94 -1.30 -1.75 -0.23 0.16 0.29
H12 0.89 1.07 0.32 -0.61 -1.37 -1.05
H13 -0.40 1.67 -2.01 0.09 -0.56 0.73
H14 -0.98 -1.43 0.07 0.17 -0.86 -0.31
H15 -2.65 -0.34 2.50 1.11 0.17 -0.59
H16 -0.23 -0.51 2.95 -0.14 -0.11 -0.26
H17 -1.11 1.55 2.20 -0.07 -0.48 -0.30

Bond to hydrogen, length, relaxed length, force on H away from its neighbour:
C1–H9 1.08 1.08 -0.03
C1–H10 1.10 1.08 -0.60
C2–H11 1.09 1.09 -0.22
C3–H12 1.17 1.09 -1.81
N4–H13 1.03 1.01 -0.90
C7–H14 1.07 1.09 0.88
Si8–H15 1.56 1.47 -1.24
Si8–H16 1.49 1.48 -0.22
Si8–H17 1.51 1.47 -0.52

## C=C[C@H](N/C=C/CC(C)=O)C(C)=O

Energy above the relaxed shape: 2.48 eV

atom x y z Fx Fy Fz
C1 2.10 1.04 1.84 0.01 -0.04 0.00
C2 1.47 1.63 0.83 0.01 0.02 0.00
C3 1.12 0.93 -0.46 -0.01 0.04 0.01
N4 1.32 -0.49 -0.42 -0.07 -0.05 0.06
C5 0.34 -1.32 0.08 0.04 -0.05 -0.06
C6 -0.68 -0.96 0.87 0.01 0.17 -0.04
C7 -1.69 -1.95 1.39 -0.81 0.53 0.37
C8 -3.05 -1.63 0.80 -4.61 3.96 3.45
C9 -3.34 -2.19 -0.57 -0.52 0.59 0.68
O10 -4.09 -0.74 1.58 6.00 -5.14 -4.50
C11 1.92 1.51 -1.63 0.02 0.02 -0.02
C12 1.93 3.01 -1.77 0.01 -0.02 -0.01
O13 2.51 0.79 -2.39 -0.01 -0.02 0.00
H14 2.33 1.59 2.75 0.00 0.01 0.01
H15 2.38 0.00 1.79 0.00 0.01 0.01
H16 1.17 2.67 0.90 0.00 0.00 -0.01
H17 0.06 1.16 -0.68 -0.01 0.00 0.00
H18 1.82 -0.82 -1.24 0.02 -0.01 0.00
H19 0.49 -2.36 -0.17 0.00 0.01 -0.02
H20 -0.81 0.07 1.17 -0.03 -0.04 0.01
H21 -1.39 -2.96 1.11 -0.13 -0.03 -0.06
H22 -1.77 -1.89 2.47 0.07 -0.01 0.02
H23 -4.23 -1.72 -0.99 -0.01 -0.04 -0.05
H24 -3.50 -3.26 -0.48 -0.01 -0.01 0.07
H25 -2.48 -2.04 -1.23 0.06 0.08 0.08
H26 2.62 3.43 -1.04 0.01 0.00 0.01
H27 2.26 3.27 -2.77 0.00 0.00 0.00
H28 0.94 3.43 -1.58 -0.02 0.01 0.01

Bond to hydrogen, length, relaxed length, force on H away from its neighbour:
C1–H14 1.09 1.09 0.01
C1–H15 1.08 1.08 -0.01
C2–H16 1.08 1.08 0.00
C3–H17 1.11 1.11 0.01
N4–H18 1.02 1.02 0.01
C5–H19 1.08 1.08 0.00
C6–H20 1.08 1.08 -0.03
C7–H21 1.09 1.09 0.01
C7–H22 1.08 1.08 0.01
C9–H23 1.09 1.09 0.01
C9–H24 1.09 1.09 0.02
C9–H25 1.09 1.09 0.01
C12–H26 1.09 1.09 0.01
C12–H27 1.08 1.08 0.00
C12–H28 1.09 1.09 0.02

## CCCC(=O)OC(=O)CC

Energy above the relaxed shape: 0.33 eV

atom x y z Fx Fy Fz
C1 -0.85 -3.28 -0.69 0.60 0.72 1.28
C2 -0.37 -2.30 -1.74 -0.88 -0.06 -1.85
C3 -0.16 -0.88 -1.23 1.50 -1.53 0.44
C4 1.03 -0.84 -0.28 -1.60 0.94 -0.36
O5 1.94 -1.59 -0.31 1.35 -0.89 0.22
O6 0.99 0.13 0.75 -0.25 -0.04 -0.73
C7 0.49 1.37 0.47 0.62 1.20 -0.53
O8 0.26 1.82 -0.64 0.19 -1.00 1.56
C9 0.44 2.15 1.76 -0.28 1.20 -0.59
C10 -0.02 3.63 1.55 -0.46 -1.96 -0.96
H11 -1.78 -2.95 -0.20 0.18 0.08 -0.20
H12 -0.10 -3.41 0.12 -0.46 0.09 -0.56
H13 -1.05 -4.25 -1.09 -0.09 -0.77 -0.46
H14 -1.16 -2.25 -2.58 1.14 -0.03 1.15
H15 0.56 -2.67 -2.23 -0.50 0.17 0.39
H16 0.04 -0.18 -2.00 0.16 0.59 -0.86
H17 -1.00 -0.56 -0.71 -1.52 0.67 0.86
H18 -0.28 1.65 2.39 0.08 -0.17 0.35
H19 1.43 2.14 2.25 -0.39 -0.31 -0.19
H20 0.66 4.17 0.93 0.49 0.24 -0.47
H21 -1.00 3.62 1.07 0.28 0.13 0.15
H22 -0.08 4.10 2.48 -0.17 0.73 1.36

Bond to hydrogen, length, relaxed length, force on H away from its neighbour:
C1–H11 1.10 1.09 -0.22
C1–H12 1.11 1.09 -0.73
C1–H13 1.07 1.09 0.89
C2–H14 1.15 1.09 -1.62
C2–H15 1.11 1.08 -0.65
C3–H16 1.06 1.09 1.04
C3–H17 1.04 1.10 1.87
C9–H18 1.08 1.09 0.23
C9–H19 1.10 1.09 -0.43
C10–H20 1.07 1.09 0.71
C10–H21 1.09 1.08 -0.32
C10–H22 1.04 1.09 1.55

## C=C(C)[C@H](CC#N)c1ccccc1

Energy above the relaxed shape: 2.16 eV

atom x y z Fx Fy Fz
C1 -0.54 2.85 -0.06 2.63 -4.57 2.59
C2 0.18 1.62 0.66 -6.25 10.96 -6.48
C3 0.06 1.67 2.04 0.75 -1.62 3.79
C4 0.78 0.72 -0.20 2.26 -3.44 -0.73
C5 0.96 1.03 -1.69 -0.27 0.42 0.21
C6 1.79 0.02 -2.34 0.02 -0.08 0.12
N7 2.47 -0.78 -2.84 -0.03 0.05 0.00
C8 0.08 -0.61 -0.01 0.14 -0.66 -0.23
C9 0.79 -1.74 0.39 0.00 -0.09 0.03
C10 0.15 -2.96 0.54 -0.05 -0.01 0.02
C11 -1.21 -3.08 0.27 0.02 -0.02 0.01
C12 -1.93 -1.96 -0.14 0.04 -0.01 0.01
C13 -1.29 -0.73 -0.28 -0.02 0.07 -0.01
H14 -0.55 2.98 -1.13 0.11 -0.15 0.00
H15 -1.05 3.61 0.53 0.09 -0.15 0.19
H16 -0.38 0.72 2.33 0.00 -0.14 0.71
H17 1.08 1.68 2.42 0.06 -0.11 0.67
H18 -0.49 2.48 2.52 0.01 0.07 -0.60
H19 1.77 0.63 0.24 0.48 -0.58 -0.32
H20 1.44 2.00 -1.82 -0.02 0.02 0.00
H21 0.00 1.06 -2.20 0.01 0.02 0.02
H22 1.85 -1.65 0.59 0.00 0.00 -0.02
H23 0.71 -3.83 0.85 0.01 0.00 0.00
H24 -1.71 -4.03 0.38 0.01 0.02 -0.01
H25 -2.98 -2.04 -0.35 -0.01 0.01 -0.01
H26 -1.85 0.14 -0.58 0.01 0.01 0.01

Bond to hydrogen, length, relaxed length, force on H away from its neighbour:
C1–H14 1.08 1.08 -0.02
C1–H15 1.09 1.09 -0.04
C3–H16 1.09 1.09 0.31
C3–H17 1.09 1.09 0.29
C3–H18 1.09 1.09 -0.22
C4–H19 1.09 1.09 0.36
C5–H20 1.09 1.09 0.01
C5–H21 1.09 1.09 -0.02
C9–H22 1.08 1.08 0.00
C10–H23 1.08 1.08 0.01
C11–H24 1.08 1.08 -0.02
C12–H25 1.07 1.07 0.01
C13–H26 1.08 1.08 0.00

## C#CC/C=C/C=C\C=C\OC

Energy above the relaxed shape: 4.47 eV

atom x y z Fx Fy Fz
C1 3.51 -0.23 0.83 1.87 -11.53 6.93
C2 3.34 0.74 0.31 -2.44 9.48 -6.35
C3 3.01 1.82 -0.56 0.42 6.26 0.58
C4 1.55 2.18 -0.97 4.67 0.09 -0.08
C5 0.72 1.33 -0.55 -7.98 -0.33 -2.04
C6 -0.75 1.45 -1.05 -1.29 1.97 -1.36
C7 -1.89 0.68 -0.74 5.99 0.74 0.11
C8 -1.63 -0.55 0.04 -11.28 1.63 -2.75
C9 -2.85 -1.29 0.18 2.20 3.18 -0.05
O10 -2.95 -2.35 0.92 -1.98 -1.88 1.06
C11 -1.82 -2.94 1.52 3.79 8.92 -5.78
H12 3.60 -1.14 1.44 0.09 1.02 -0.77
H13 3.34 2.89 0.04 -0.43 -2.67 -1.46
H14 3.59 1.90 -1.47 0.51 -0.47 0.03
H15 1.34 2.95 -1.70 0.22 0.29 0.43
H16 0.89 0.41 -0.17 1.24 -2.42 1.97
H17 -0.88 2.41 -1.84 0.16 -2.55 2.34
H18 -2.80 0.95 -1.21 -0.94 -0.11 -0.11
H19 -0.73 -0.84 0.23 5.57 -1.97 1.59
H20 -3.91 -0.89 -0.14 2.54 -0.78 0.49
H21 -1.32 -2.24 2.20 -0.18 -0.02 0.04
H22 -2.10 -3.70 1.93 -2.99 -8.43 4.54
H23 -1.14 -3.11 0.67 0.25 -0.42 0.63

Bond to hydrogen, length, relaxed length, force on H away from its neighbour:
C1–H12 1.10 1.07 -1.26
C3–H13 1.27 1.10 -3.05
C3–H14 1.08 1.10 0.21
C4–H15 1.08 1.08 -0.13
C5–H16 1.01 1.08 3.15
C6–H17 1.25 1.08 -3.45
C7–H18 1.06 1.08 0.83
C8–H19 0.96 1.08 6.10
C9–H20 1.18 1.09 -2.69
C11–H21 1.10 1.09 -0.07
C11–H22 0.91 1.09 10.03
C11–H23 1.10 1.10 -0.27

## Cc1ccc(/C=C/Cl)cc1

Energy above the relaxed shape: 1.05 eV

atom x y z Fx Fy Fz
C1 0.00 2.35 -2.25 -0.56 -0.08 3.27
C2 0.01 1.22 -1.22 0.00 -0.69 0.00
C3 -0.18 -0.08 -1.65 -0.11 -0.56 1.07
C4 -0.18 -1.12 -0.70 -0.37 -1.01 -4.53
C5 0.02 -0.90 0.60 0.19 -1.84 3.61
C6 -0.03 -2.04 1.53 0.47 -2.07 -2.01
C7 0.07 -2.00 2.82 -0.58 0.09 2.73
Cl8 -0.01 -3.44 3.86 0.15 0.67 -0.73
C9 0.27 0.32 1.14 -0.82 3.05 -6.38
C10 0.23 1.36 0.15 0.82 2.85 1.43
H11 -0.69 2.09 -3.02 -0.43 0.22 -0.75
H12 0.98 2.52 -2.58 1.36 0.08 -0.96
H13 -0.26 3.26 -1.68 -0.33 -0.19 -0.72
H14 -0.38 -0.27 -2.68 -0.01 -0.32 -0.56
H15 -0.28 -2.16 -1.12 -0.06 1.12 0.86
H16 -0.03 -3.05 1.06 -0.19 0.73 0.28
H17 0.03 -1.10 3.44 0.22 -0.31 -0.27
H18 0.43 0.58 2.09 0.62 0.55 3.68
H19 0.43 2.49 0.44 -0.37 -2.28 0.00

Bond to hydrogen, length, relaxed length, force on H away from its neighbour:
C1–H11 1.07 1.09 0.77
C1–H12 1.05 1.09 1.59
C1–H13 1.10 1.09 -0.45
C3–H14 1.07 1.09 0.60
C4–H15 1.13 1.08 -1.35
C6–H16 1.11 1.08 -0.78
C7–H17 1.09 1.08 -0.42
C9–H18 1.00 1.09 3.75
C10–H19 1.18 1.08 -2.24